Calculated conformers of Cc1cc([N+](=O)[O-])ccc1CC(F)F (isolated molecules, atoms numbered as in the SMILES, hydrogens last, ±0.4 kJ/mol)

conformer: shape, relative energy (kJ/mol)
1: C3-C4-N5-O6 -179°; C9-C10-C11-C12 -84°; C10-C11-C12-F13 -58°, 0.0
2: C3-C4-N5-O6 -180°; C9-C10-C11-C12 0°; C10-C11-C12-F13 60°, 7.0